A distorted molecule: calculated positions (Å) and forces (eV/Å, ±0.009); atoms in the order of the SMILES, hydrogens last

## BrCOCc1ccncc1

Energy above the relaxed shape: 2.645 eV

atom x y z Fx Fy Fz
Br1 1.435 -1.088 -3.055 0.204 -0.240 -0.555
C2 0.502 0.572 -2.261 -0.948 -2.815 -1.120
O3 -0.782 0.212 -1.996 0.795 4.155 -2.664
C4 -0.971 -0.651 -0.988 -2.309 -3.662 -3.042
C5 -0.446 -0.356 0.231 1.304 5.935 6.912
C6 -0.798 1.127 0.864 3.767 -3.818 -0.283
C7 0.023 1.438 2.047 -4.387 -0.236 -3.124
N8 0.683 0.522 2.753 0.200 2.389 0.830
C9 0.821 -0.628 2.246 1.361 -4.406 -0.149
C10 0.366 -1.149 1.014 -1.773 4.369 0.435
H11 1.140 0.495 -1.450 0.989 1.369 1.672
H12 0.605 1.247 -3.074 -0.064 0.828 0.039
H13 -0.528 -1.571 -1.376 -0.515 -0.761 0.394
H14 -2.051 -0.673 -0.961 -0.432 -0.759 0.305
H15 -1.378 1.786 0.188 0.436 -0.190 0.998
H16 -0.273 2.354 2.507 0.639 0.677 0.457
H17 1.372 -1.371 2.859 -0.252 0.589 -0.247
H18 0.505 -2.100 0.740 0.985 -3.425 -0.857